**Calculated geometry and vibrations (isolated molecules, Å, at the energy minimum)**

**CC(=O)N[C@H]1CCCC[C@@H]2NCC[C@@]21NO, C11H21N3O2**

Harmonic vibrations (cm^-1): 40, 56, 74, 85, 90, 140, 167, 191, 214, 238, 245, 282, 297, 322, 336, 345, 369, 394, 450, 471, 490, 522, 539, 557, 623, 652, 680, 723, 767, 815, 843, 857, 868, 886, 901, 952, 968, 973, 976, 998, 1008, 1019, 1033, 1056, 1060, 1083, 1095, 1122, 1128, 1136, 1150, 1182, 1197, 1216, 1224, 1238, 1268, 1282, 1284, 1305, 1322, 1331, 1351, 1356, 1364, 1376, 1391, 1393, 1402, 1405, 1411, 1422, 1447, 1480, 1488, 1491, 1494, 1497, 1503, 1505, 1516, 1537, 1549, 1730, 2990, 3013, 3021, 3027, 3028, 3038, 3047, 3056, 3066, 3070, 3076, 3079, 3095, 3102, 3128, 3139, 3148, 3448, 3532, 3627, 3824
Zero-point energy: 866.1 kJ/mol
Entropy at 298.15 K (vibrations below 60 cm^-1 counted as 60): 524.0 J/(mol K)
Rotational constants (GHz): 0.706, 0.448, 0.343

37
CC(=O)N[C@H]1CCCC[C@@H]2NCC[C@@]21NO C11H21N3O2
C 3.7691 0.4355 -2.0842
C 2.2858 0.1781 -1.9790
O 1.5675 0.1212 -2.9669
N 1.8050 0.0023 -0.7268
C 0.3878 -0.2359 -0.5108
C -0.0249 -1.6700 -0.8631
C -1.3920 -1.7166 -1.5379
C -2.5725 -1.3554 -0.6426
C -2.4616 -0.0174 0.0894
C -1.4724 -0.0526 1.2592
N -1.6830 0.9775 2.2797
C -1.1289 2.2098 1.7192
C 0.1897 1.7292 1.1045
C 0.0115 0.2017 0.9032
N 0.7177 -0.5968 1.9251
O 2.0853 -0.1302 2.0679
H 4.2288 -0.3981 -2.6110
H 3.9237 1.3310 -2.6808
H 4.2495 0.5561 -1.1156
H 2.4035 0.0959 0.0751
H -0.1292 0.4294 -1.2066
H 0.7135 -2.0650 -1.5594
H 0.0016 -2.2944 0.0335
H -1.5592 -2.7173 -1.9408
H -1.3632 -1.0384 -2.3950
H -3.4790 -1.3488 -1.2510
H -2.7107 -2.1410 0.1071
H -2.2275 0.7872 -0.6120
H -3.4402 0.2211 0.5153
H -1.5616 -1.0351 1.7320
H -2.6610 1.0674 2.5215
H -0.9845 2.9518 2.5021
H -1.7717 2.6506 0.9486
H 0.4027 2.2261 0.1594
H 1.0291 1.9165 1.7704
H 0.2911 -0.3158 2.8058
H 2.5603 -0.9594 2.1643

**CC(=O)N[C@H]1CCCC[C@H]2NCCC[C@H]21, C12H22N2O**

Harmonic vibrations (cm^-1): 46, 58, 61, 72, 103, 123, 166, 216, 231, 257, 289, 311, 322, 338, 382, 394, 416, 448, 498, 522, 542, 598, 630, 637, 682, 750, 786, 804, 842, 864, 873, 904, 935, 947, 961, 985, 997, 1009, 1016, 1052, 1058, 1059, 1084, 1099, 1117, 1138, 1151, 1158, 1181, 1206, 1218, 1225, 1253, 1258, 1277, 1303, 1315, 1326, 1338, 1341, 1353, 1359, 1375, 1386, 1388, 1394, 1396, 1405, 1414, 1419, 1422, 1478, 1486, 1488, 1493, 1495, 1500, 1502, 1507, 1510, 1516, 1543, 1737, 3016, 3018, 3024, 3026, 3026, 3029, 3031, 3037, 3042, 3046, 3055, 3062, 3066, 3074, 3077, 3085, 3088, 3093, 3135, 3152, 3501, 3652
Zero-point energy: 885.7 kJ/mol
Entropy at 298.15 K (vibrations below 60 cm^-1 counted as 60): 509.8 J/(mol K)
Rotational constants (GHz): 0.781, 0.462, 0.353

37
CC(=O)N[C@H]1CCCC[C@H]2NCCC[C@H]21 C12H22N2O
C 2.6023 -1.2534 -3.3986
C 1.4330 -1.3417 -2.4479
O 0.3414 -1.7567 -2.8034
N 1.6694 -0.9202 -1.1805
C 0.6287 -0.9310 -0.1589
C 1.2899 -0.9646 1.2195
C 0.4734 -1.6578 2.3156
C -1.0426 -1.4533 2.2680
C -1.5198 -0.0505 1.8879
C -1.6577 0.1303 0.3741
N -2.5645 1.2481 0.0771
C -1.9527 2.5626 0.2513
C -0.6510 2.7330 -0.5235
C 0.3174 1.6185 -0.1450
C -0.3279 0.2539 -0.3870
H 3.5483 -1.0607 -2.8967
H 2.4101 -0.4532 -4.1110
H 2.6675 -2.1851 -3.9536
H 2.5867 -0.5902 -0.9422
H 0.0635 -1.8525 -0.3202
H 1.5344 0.0530 1.5259
H 2.2423 -1.4915 1.1311
H 0.8511 -1.3140 3.2805
H 0.6702 -2.7310 2.2773
H -1.4836 -2.1645 1.5651
H -1.4431 -1.7195 3.2471
H -0.8608 0.7051 2.3246
H -2.5114 0.1225 2.3069
H -2.1657 -0.7650 0.0042
H -2.8663 1.1617 -0.8865
H -2.6840 3.3152 -0.0433
H -1.7618 2.7080 1.3179
H -0.8616 2.6878 -1.5961
H -0.2130 3.7121 -0.3186
H 0.5837 1.7414 0.9078
H 1.2430 1.6994 -0.7194
H -0.5888 0.2039 -1.4493